Calculated bond dissociation enthalpies (isolated molecules, 298.15 K, from a machine-learned potential, ±2 kJ/mol)

CC#CC=CC=CO

| bond | radicals formed | bond dissociation enthalpy (kJ/mol) |
| --- | --- | --- |
| C-C | [C]#CC + [CH]=CC=CO | 586 |
| C-C | [CH]=CC#CC + [CH]=CO | 507 |
| C-C | methyl radical ([CH3]) + [C]#CC=CC=CO | 492 |
| C-O | [CH]=CC=CC#CC + hydroxyl radical ([OH]) | 462 |
| C-H | CC#CC=CC=[C]O + hydrogen atom ([H]) | 460 |
| C-H | CC#CC=[C]C=CO + hydrogen atom ([H]) | 431 |
| C-H | CC#C[C]=CC=CO + hydrogen atom ([H]) | 428 |
| C-H | CC#CC=C[C]=CO + hydrogen atom ([H]) | 425 |
| C-H | [CH2]C#CC=CC=CO + hydrogen atom ([H]) | 362 |
| O-H | CC#CC=CC=C[O] + hydrogen atom ([H]) | 306 |

CC#CCC(=O)N=[N+]=[N-]

| bond | radicals formed | bond dissociation enthalpy (kJ/mol) |
| --- | --- | --- |
| C-C | methyl radical ([CH3]) + [C]#CCC(=O)N=[N+]=[N-] | 530 |
| C-C | [C]#CC + [CH2]C(=O)N=[N+]=[N-] | 491 |
| C-H | [CH2]C#CCC(=O)N=[N+]=[N-] + hydrogen atom ([H]) | 383 |
| C-H | CC#C[CH]C(=O)N=[N+]=[N-] + hydrogen atom ([H]) | 349 |
| C-N | CC#CC[C]=O + [N]=[N+]=[N-] | 326 |
| C-C | [CH2]C#CC + [N-]=[N+]=N[C]=O | 319 |